Computed enthalpies of isomers (gas phase, 298.15 K)

**C9H15NO3 (±1 kJ/mol)**

isomer                       enthalpy above the lowest of these (kJ/mol)
C=C[C@@H](NC(C)=O)OC/C=C/CO  0
C=C[C@@H](NC(C)=O)OC/C=C\CO  17

**C10H10N2O2 (±3 kJ/mol)**

isomer                       enthalpy above the lowest of these (kJ/mol)
N#CCOC(=O)[C@@H](N)c1ccccc1  63
CC(=O)Oc1ccc2c(N)c[nH]c2c1   0
N#Cc1cccc(C(=O)OCCN)c1       29
COc1cccc(NC(=O)CC#N)c1       50

**C10H17N5O4 (±3 kJ/mol)**

isomer                                               enthalpy above the lowest of these (kJ/mol)
COc1n[nH]c(NO[C@@H](O)[C@@H]2CNCC[C@@H]3O[C@H]23)n1  302
CO[C@@](C)(CN(C)CC(=O)O)c1[nH]nnc1C(N)=O             0